## Computed conformers of CSCCc1cccc(C)c1 (gas phase, atoms numbered as in the SMILES, hydrogens last, ±0.4 kJ/mol)

| conformer | shape | relative energy (kJ/mol) |
| --- | --- | --- |
| 1 | C1-S2-C3-C4 89°; S2-C3-C4-C5 -63°; C3-C4-C5-C6 -75° | 0.00 |
| 2 | C1-S2-C3-C4 88°; S2-C3-C4-C5 -63°; C3-C4-C5-C6 102° | 0.23 |
| 3 | C1-S2-C3-C4 -71°; S2-C3-C4-C5 -180°; C3-C4-C5-C6 -90° | 1.45 |
| 4 | C1-S2-C3-C4 72°; S2-C3-C4-C5 179°; C3-C4-C5-C6 -89° | 1.50 |
| 5 | C1-S2-C3-C4 -73°; S2-C3-C4-C5 -179°; C3-C4-C5-C6 87° | 1.57 |